## Conformers, computed (gas phase, atoms numbered as in the SMILES, hydrogens last, ±0.1 kcal/mol)

### N#C[C@@H]1C(=O)N[C@@H]1CO

conformer,shape,ΔE (kcal/mol)
1,N6-C7-C8-O9 -175°; C7-C8-O9-H15 87°,0.00
2,N6-C7-C8-O9 67°; C7-C8-O9-H15 -175°,0.34
3,N6-C7-C8-O9 63°; C7-C8-O9-H15 79°,1.33
4,N6-C7-C8-O9 66°; C7-C8-O9-H15 -92°,1.45

### N#CC(N)(N)CCCl

conformer,shape,ΔE (kcal/mol)
1,C2-C3-N4-H9 171°; C2-C3-N5-H11 64°; C2-C3-C6-C7 57°; C3-C6-C7-Cl8 -180°,0.00
2,C2-C3-N4-H9 64°; C2-C3-N5-H11 64°; C2-C3-C6-C7 -48°; C3-C6-C7-Cl8 -71°,0.45
3,C2-C3-N4-H9 62°; C2-C3-N5-H11 56°; C2-C3-C6-C7 48°; C3-C6-C7-Cl8 72°,0.55
4,C2-C3-N4-H9 63°; C2-C3-N5-H11 177°; C2-C3-C6-C7 62°; C3-C6-C7-Cl8 -178°,0.87
5,C2-C3-N4-H9 57°; C2-C3-N5-H11 60°; C2-C3-C6-C7 -57°; C3-C6-C7-Cl8 -178°,0.92

### C=C(Cc1sc(CO)cc1/C(O)=N/O)[N+](=O)[O-]

conformer,shape,ΔE (kcal/mol)
1,C1-C2-C3-C4 -39°; C2-C3-C4-S5 110°; S5-C6-C7-O8 60°; C6-C7-O8-H24 54°; C9-C10-C11-O12 5°; hydrogen bond O12-H···O14 1.95 Å,0.00
2,C1-C2-C3-C4 -3°; C2-C3-C4-S5 98°; S5-C6-C7-O8 60°; C6-C7-O8-H24 55°; C9-C10-C11-O12 177°; hydrogen bond O12-H···O14 1.93 Å,0.45
3,C1-C2-C3-C4 7°; C2-C3-C4-S5 -98°; S5-C6-C7-O8 -92°; C6-C7-O8-H24 55°; C9-C10-C11-O12 -6°; hydrogen bond O12-H···O14 1.94 Å,0.89
4,C1-C2-C3-C4 98°; C2-C3-C4-S5 84°; S5-C6-C7-O8 -91°; C6-C7-O8-H24 55°; C9-C10-C11-O12 15°; hydrogen bond O12-H···O14 1.92 Å,1.38
5,C1-C2-C3-C4 100°; C2-C3-C4-S5 84°; S5-C6-C7-O8 87°; C6-C7-O8-H24 -56°; C9-C10-C11-O12 13°; hydrogen bond O12-H···O14 1.92 Å,1.50

### FC(F)(F)O[C@@H]1SCC[C@@H]2C[C@@H](Br)CC[C@@H]21

conformer,shape,ΔE (kcal/mol)
1,F1-C2-O5-C6 178°; C2-O5-C6-S7 -110°; O5 on C6 equatorial; C11 on C10 equatorial; C15 on C16 axial; C9 on C10 axial; Br13 on C12 equatorial; C6 on C16 equatorial,0.00
2,F1-C2-O5-C6 175°; C2-O5-C6-S7 -95°,4.12
3,F1-C2-O5-C6 -63°; C2-O5-C6-S7 -103°,4.73